Bonds broken and formed (computed, isolated molecules, 298.15 K, bond dissociation enthalpies in kJ/mol, ±1.9 kJ/mol):

C#CCC(N)[SiH3] + CCl (chloromethane) -> C (methane) + C#CC(Cl)C(N)[SiH3]; broken H-C in C#CCC(N)[SiH3] 367.5, C-Cl in CCl (chloromethane) 349.7; formed H-C in C (methane) 438.0, C-Cl in C#CC(Cl)C(N)[SiH3] 296.4; ΔH 717.2 - 734.4 = -17.2 kJ/mol

O=C(CO)OCO + CCl (chloromethane) -> CC(O)C(=O)OCO + Cl (hydrogen chloride); broken C-H in O=C(CO)OCO 352.5, C-Cl in CCl (chloromethane) 349.7; formed C-C in CC(O)C(=O)OCO 317.6, H-Cl in Cl (hydrogen chloride) 431.1; ΔH 702.2 - 748.7 = -46.5 kJ/mol

CSN1C=CCC1 + [H][H] (hydrogen) -> SN1C=CCC1 + C (methane); broken S-C in CSN1C=CCC1 228.9, H-H in [H][H] (hydrogen) 435.4; formed S-H in SN1C=CCC1 281.7, C-H in C (methane) 438.0; ΔH 664.3 - 719.7 = -55.4 kJ/mol